**Proton affinities of O=C(NCF)OCBr (calculated, isolated molecules, 298.15 K, ±0.02 eV)**

| ion formed | atom | proton affinity (eV) |
| --- | --- | --- |
| [OH+]=C(NCF)OCBr | O | 8.394 |
| O=C(NCF)[OH+]CBr | O | 7.333 |